Reaction energies (computed, isolated molecules, 298.15 K, ±0.6 to 1.3 kcal/mol)

{"reaction": "NS(=O)(=O)c1cnc[nH]1 + chlorine (ClCl) → NS(=O)(=O)c1[nH]cnc1Cl + hydrogen chloride (Cl)", "type": "chlorination of the aromatic ring", "delta_h_kcal_per_mol": -27.5, "delta_g_kcal_per_mol": -26.4}
{"reaction": "NS(=O)(=O)c1cnc[nH]1 + nitric acid (O[N+](=O)[O-]) → NS(=O)(=O)c1cnc([N+](=O)[O-])[nH]1 + water (O)", "type": "nitration of the aromatic ring with nitric acid", "delta_h_kcal_per_mol": -23.6, "delta_g_kcal_per_mol": -22.1}
{"reaction": "NS(=O)(=O)c1cnc[nH]1 + nitric acid (O[N+](=O)[O-]) → NS(=O)(=O)c1[nH]cnc1[N+](=O)[O-] + water (O)", "type": "nitration of the aromatic ring with nitric acid", "delta_h_kcal_per_mol": -26.9, "delta_g_kcal_per_mol": -24.4}
{"reaction": "NS(=O)(=O)c1cnc[nH]1 + chlorine (ClCl) → NS(=O)(=O)c1cnc(Cl)[nH]1 + hydrogen chloride (Cl)", "type": "chlorination of the aromatic ring", "delta_h_kcal_per_mol": -26.6, "delta_g_kcal_per_mol": -26.0}
{"reaction": "NS(=O)(=O)c1cncc(O)n1 + nitric acid (O[N+](=O)[O-]) → NS(=O)(=O)c1cnc([N+](=O)[O-])c(O)n1 + water (O)", "type": "nitration of the aromatic ring with nitric acid", "delta_h_kcal_per_mol": -24.8, "delta_g_kcal_per_mol": -23.2}
{"reaction": "NS(=O)(=O)c1cncc(O)n1 + chlorine (ClCl) → NS(=O)(=O)c1nc(O)cnc1Cl + hydrogen chloride (Cl)", "type": "chlorination of the aromatic ring", "delta_h_kcal_per_mol": -24.7, "delta_g_kcal_per_mol": -24.0}
{"reaction": "NS(=O)(=O)c1cncc(O)n1 + chlorine (ClCl) → NS(=O)(=O)c1cnc(Cl)c(O)n1 + hydrogen chloride (Cl)", "type": "chlorination of the aromatic ring", "delta_h_kcal_per_mol": -28.2, "delta_g_kcal_per_mol": -27.7}
{"reaction": "NS(=O)(=O)c1cncc(O)n1 + nitric acid (O[N+](=O)[O-]) → NS(=O)(=O)c1nc(O)cnc1[N+](=O)[O-] + water (O)", "type": "nitration of the aromatic ring with nitric acid", "delta_h_kcal_per_mol": -20.8, "delta_g_kcal_per_mol": -19.0}
{"reaction": "NS(=O)(=O)c1cncnc1 + nitric acid (O[N+](=O)[O-]) → NS(=O)(=O)c1cncnc1[N+](=O)[O-] + water (O)", "type": "nitration of the aromatic ring with nitric acid", "delta_h_kcal_per_mol": -22.8, "delta_g_kcal_per_mol": -21.0}
{"reaction": "NS(=O)(=O)c1cncnc1 + chlorine (ClCl) → NS(=O)(=O)c1cncnc1Cl + hydrogen chloride (Cl)", "type": "chlorination of the aromatic ring", "delta_h_kcal_per_mol": -28.6, "delta_g_kcal_per_mol": -27.7}
{"reaction": "NS(=O)(=O)c1cncnc1 + nitric acid (O[N+](=O)[O-]) → NS(=O)(=O)c1cnc([N+](=O)[O-])nc1 + water (O)", "type": "nitration of the aromatic ring with nitric acid", "delta_h_kcal_per_mol": -22.3, "delta_g_kcal_per_mol": -21.0}
{"reaction": "NS(=O)(=O)c1cncnc1 + chlorine (ClCl) → NS(=O)(=O)c1cnc(Cl)nc1 + hydrogen chloride (Cl)", "type": "chlorination of the aromatic ring", "delta_h_kcal_per_mol": -29.2, "delta_g_kcal_per_mol": -28.7}
{"reaction": "NS(=O)(=O)c1cncnc1C(=O)Nc1cncc2cncnc12 + chlorine (ClCl) → NS(=O)(=O)c1cncnc1C(=O)Nc1cnc(Cl)c2cncnc12 + hydrogen chloride (Cl)", "type": "chlorination of the aromatic ring", "delta_h_kcal_per_mol": -29.6, "delta_g_kcal_per_mol": -29.0}
{"reaction": "NS(=O)(=O)c1cncnc1C(=O)Nc1cncc2cncnc12 + water (O) → NS(=O)(=O)c1cncnc1C(=O)O + Nc1cncc2cncnc12", "type": "hydrolysis of the C(=O)-N bond", "delta_h_kcal_per_mol": 6.4, "delta_g_kcal_per_mol": 4.1}
{"reaction": "NS(=O)(=O)c1cncnc1C(=O)Nc1cncc2cncnc12 + chlorine (ClCl) → NS(=O)(=O)c1cnc(Cl)nc1C(=O)Nc1cncc2cncnc12 + hydrogen chloride (Cl)", "type": "chlorination of the aromatic ring", "delta_h_kcal_per_mol": -28.2, "delta_g_kcal_per_mol": -27.7}
{"reaction": "NS(=O)(=O)c1cncnc1C(=O)Nc1cncc2cncnc12 + nitric acid (O[N+](=O)[O-]) → NS(=O)(=O)c1cncnc1C(=O)Nc1cncc2c([N+](=O)[O-])ncnc12 + water (O)", "type": "nitration of the aromatic ring with nitric acid", "delta_h_kcal_per_mol": -22.0, "delta_g_kcal_per_mol": -20.6}